# Bond lengths and angles (computed, isolated molecules, atoms numbered as in the SMILES, hydrogens last)

## CC(=O)n1ccnc1C(=O)F

bond	length (Å)
C1-C2	1.496
C2=O3	1.200
C2-N4	1.440
N4:C5	1.378
C5:C6	1.364
C6:N7	1.369
N7:C8	1.312
C8-C9	1.468
C9=O10	1.187
C9-F11	1.330
C8:N4	1.384
C1-H12	1.086
C1-H13	1.086
C1-H14	1.085
C5-H15	1.074
C6-H16	1.075

angle	value (degrees)
C1-C2-O3	123.7
C1-C2-N4	118.7
O3-C2-N4	117.5
C2-N4-C5	120.0
C2-N4-C8	133.9
C5-N4-C8	105.5
N4-C5-C6	106.5
C5-C6-N7	110.5
C6-N7-C8	105.6
N7-C8-C9	122.1
N7-C8-N4	111.9
C9-C8-N4	125.0
C8-C9-O10	127.5
C8-C9-F11	111.1

## CO/C(=N/O)c1nnsn1

bond	length (Å)
C1-O2	1.428
O2-C3	1.344
C3=N4	1.282
N4-O5	1.376
C3-C6	1.470
C6:N7	1.369
N7:N8	1.295
N8:S9	1.647
S9:N10	1.609
N10:C6	1.323
C1-H11	1.088
C1-H12	1.084
C1-H13	1.088
O5-H14	0.975

angle	value (degrees)
C1-O2-C3	115.3
O2-C3-N4	119.9
O2-C3-C6	111.6
N4-C3-C6	128.5
C3-N4-O5	120.0
C3-C6-N7	120.4
C3-C6-N10	123.0
N7-C6-N10	116.6
C6-N7-N8	111.9
N7-N8-S9	108.3
N8-S9-N10	97.4
S9-N10-C6	105.7

## CO/C(=N\O)c1nnsn1

bond	length (Å)
C1-O2	1.436
O2-C3	1.337
C3=N4	1.280
N4-O5	1.395
C3-C6	1.474
C6:N7	1.374
N7:N8	1.289
N8:S9	1.662
S9:N10	1.613
N10:C6	1.319
C1-H11	1.085
C1-H12	1.087
C1-H13	1.084
O5-H14	0.960

angle	value (degrees)
C1-O2-C3	118.4
O2-C3-N4	129.6
O2-C3-C6	113.8
N4-C3-C6	116.6
C3-N4-O5	111.9
C3-C6-N7	121.4
C3-C6-N10	121.4
N7-C6-N10	117.2
C6-N7-N8	111.2
N7-N8-S9	109.1
N8-S9-N10	96.5
S9-N10-C6	105.9

## O=C(O)C/N=C\C=C\c1cccs1

bond	length (Å)
O1=C2	1.200
C2-O3	1.335
C2-C4	1.523
C4-N5	1.452
N5=C6	1.278
C6-C7	1.451
C7=C8	1.348
C8-C9	1.442
C9:C10	1.376
C10:C11	1.416
C11:C12	1.367
C12:S13	1.710
S13:C9	1.725
O3-H14	0.976
C4-H15	1.092
C4-H16	1.092
C6-H17	1.088
C7-H18	1.083
C8-H19	1.086
C10-H20	1.080
C11-H21	1.078
C12-H22	1.077

angle	value (degrees)
O1-C2-O3	123.1
O1-C2-C4	122.3
O3-C2-C4	114.6
C2-C4-N5	110.4
C4-N5-C6	119.5
N5-C6-C7	127.6
C6-C7-C8	120.4
C7-C8-C9	126.4
C8-C9-C10	126.2
C8-C9-S13	123.2
C10-C9-S13	110.7
C9-C10-C11	113.1
C10-C11-C12	112.1
C11-C12-S13	112.1

## N#Cc1ccc([C@@H]2C[C@H]2Cc2ccccc2)cc1

bond	length (Å)
N1#C2	1.159
C2-C3	1.433
C3:C4	1.395
C4:C5	1.387
C5:C6	1.396
C6-C7	1.479
C7-C8	1.514
C8-C9	1.493
C9-C10	1.511
C10-C11	1.505
C11:C12	1.395
C12:C13	1.390
C13:C14	1.391
C14:C15	1.390
C15:C16	1.391
C6:C17	1.399
C17:C18	1.385
C18:C3	1.397
C9-C7	1.509
C16:C11	1.394
C4-H19	1.080
C5-H20	1.082
C7-H21	1.082
C8-H22	1.080
C8-H23	1.081
C9-H24	1.084
C10-H25	1.092
C10-H26	1.093
C12-H27	1.083
C13-H28	1.081
C14-H29	1.081
C15-H30	1.081
C16-H31	1.083
C17-H32	1.082
C18-H33	1.080

angle	value (degrees)
N1-C2-C3	179.7
C2-C3-C4	120.3
C2-C3-C18	120.0
C4-C3-C18	119.8
C3-C4-C5	119.7
C4-C5-C6	121.2
C5-C6-C7	119.6
C5-C6-C17	118.4
C7-C6-C17	122.0
C6-C7-C8	120.8
C6-C7-C9	120.9
C8-C7-C9	59.2
C7-C8-C9	60.2
C8-C9-C10	120.2

## C=Cc1ccc2ccc(C(N)=O)nc2c1

bond	length (Å)
C1=C2	1.337
C2-C3	1.466
C3:C4	1.423
C4:C5	1.366
C5:C6	1.418
C6:C7	1.412
C7:C8	1.369
C8:C9	1.411
C9-C10	1.507
C10-N11	1.347
C10=O12	1.218
C9:N13	1.316
N13:C14	1.361
C14:C15	1.414
C15:C3	1.377
C14:C6	1.415
C1-H16	1.080
C1-H17	1.080
C2-H18	1.084
C4-H19	1.080
C5-H20	1.082
C7-H21	1.082
C8-H22	1.079
N11-H23	1.004
N11-H24	1.002
C15-H25	1.082

angle	value (degrees)
C1-C2-C3	126.4
C2-C3-C4	122.2
C2-C3-C15	119.1
C4-C3-C15	118.8
C3-C4-C5	121.1
C4-C5-C6	120.7
C5-C6-C7	123.3
C5-C6-C14	118.7
C7-C6-C14	118.0
C6-C7-C8	119.3
C7-C8-C9	118.3
C8-C9-C10	118.1
C8-C9-N13	124.3
C10-C9-N13	117.5